Bond dissociation enthalpy by substituent, computed (isolated molecules, 298.15 K, machine-learned potential, ±0.5 kcal/mol):

{"substituent": "amino", "molecule": "Cc1nc(N)c[nH]1", "product": "Cc1nc(N)[c][nH]1 + [H]", "bond_dissociation_enthalpy_kcal_per_mol": 110.9}
{"substituent": "hydroxy", "molecule": "Cc1nc(O)c[nH]1", "product": "Cc1nc(O)[c][nH]1 + [H]", "bond_dissociation_enthalpy_kcal_per_mol": 117.1}
{"substituent": "acetamido", "molecule": "CC(=O)Nc1c[nH]c(C)n1", "product": "CC(=O)Nc1[c][nH]c(C)n1 + [H]", "bond_dissociation_enthalpy_kcal_per_mol": 119.3}
{"substituent": "phenyl", "molecule": "Cc1nc(-c2ccccc2)c[nH]1", "product": "Cc1nc(-c2ccccc2)[c][nH]1 + [H]", "bond_dissociation_enthalpy_kcal_per_mol": 119.6}
{"substituent": "cyclopropyl", "molecule": "Cc1nc(C2CC2)c[nH]1", "product": "Cc1nc(C2CC2)[c][nH]1 + [H]", "bond_dissociation_enthalpy_kcal_per_mol": 119.7}
{"substituent": "methyl", "molecule": "Cc1c[nH]c(C)n1", "product": "Cc1[c][nH]c(C)n1 + [H]", "bond_dissociation_enthalpy_kcal_per_mol": 120.0}
{"substituent": "vinyl", "molecule": "C=Cc1c[nH]c(C)n1", "product": "C=Cc1[c][nH]c(C)n1 + [H]", "bond_dissociation_enthalpy_kcal_per_mol": 120.0}
{"substituent": "H", "molecule": "Cc1ncc[nH]1", "product": "Cc1nc[c][nH]1 + [H]", "bond_dissociation_enthalpy_kcal_per_mol": 120.1}
{"substituent": "aminomethyl", "molecule": "Cc1nc(CN)c[nH]1", "product": "Cc1nc(CN)[c][nH]1 + [H]", "bond_dissociation_enthalpy_kcal_per_mol": 120.1}
{"substituent": "hydroxymethyl", "molecule": "Cc1nc(CO)c[nH]1", "product": "Cc1nc(CO)[c][nH]1 + [H]", "bond_dissociation_enthalpy_kcal_per_mol": 120.5}
{"substituent": "methylthio", "molecule": "CSc1c[nH]c(C)n1", "product": "CSc1[c][nH]c(C)n1 + [H]", "bond_dissociation_enthalpy_kcal_per_mol": 121.0}
{"substituent": "methoxycarbonyl", "molecule": "COC(=O)c1c[nH]c(C)n1", "product": "COC(=O)c1[c][nH]c(C)n1 + [H]", "bond_dissociation_enthalpy_kcal_per_mol": 121.4}
{"substituent": "cyano", "molecule": "Cc1nc(C#N)c[nH]1", "product": "Cc1nc(C#N)[c][nH]1 + [H]", "bond_dissociation_enthalpy_kcal_per_mol": 121.5}
{"substituent": "trifluoromethyl", "molecule": "Cc1nc(C(F)(F)F)c[nH]1", "product": "Cc1nc(C(F)(F)F)[c][nH]1 + [H]", "bond_dissociation_enthalpy_kcal_per_mol": 121.6}
{"substituent": "bromo", "molecule": "Cc1nc(Br)c[nH]1", "product": "Cc1nc(Br)[c][nH]1 + [H]", "bond_dissociation_enthalpy_kcal_per_mol": 121.8}
{"substituent": "chloro", "molecule": "Cc1nc(Cl)c[nH]1", "product": "Cc1nc(Cl)[c][nH]1 + [H]", "bond_dissociation_enthalpy_kcal_per_mol": 121.8}
{"substituent": "fluoro", "molecule": "Cc1nc(F)c[nH]1", "product": "Cc1nc(F)[c][nH]1 + [H]", "bond_dissociation_enthalpy_kcal_per_mol": 122.2}
{"substituent": "carboxy", "molecule": "Cc1nc(C(=O)O)c[nH]1", "product": "Cc1nc(C(=O)O)[c][nH]1 + [H]", "bond_dissociation_enthalpy_kcal_per_mol": 122.2}
{"substituent": "methylsulfonyl", "molecule": "Cc1nc(S(C)(=O)=O)c[nH]1", "product": "Cc1nc(S(C)(=O)=O)[c][nH]1 + [H]", "bond_dissociation_enthalpy_kcal_per_mol": 122.6}
{"substituent": "nitro", "molecule": "Cc1nc([N+](=O)[O-])c[nH]1", "product": "Cc1nc([N+](=O)[O-])[c][nH]1 + [H]", "bond_dissociation_enthalpy_kcal_per_mol": 122.6}

{"substituent": "H", "molecule": "CS(=O)c1ccccc1", "product": "CS(=O)c1c[c]ccc1 + [H]", "bond_dissociation_enthalpy_kcal_per_mol": 112.7}
{"substituent": "ethyl", "molecule": "CCc1cccc(S(C)=O)c1", "product": "CCc1c[c]cc(S(C)=O)c1 + [H]", "bond_dissociation_enthalpy_kcal_per_mol": 112.7}
{"substituent": "acetamido", "molecule": "CC(=O)Nc1cccc(S(C)=O)c1", "product": "CC(=O)Nc1c[c]cc(S(C)=O)c1 + [H]", "bond_dissociation_enthalpy_kcal_per_mol": 112.7}
{"substituent": "vinyl", "molecule": "C=Cc1cccc(S(C)=O)c1", "product": "C=Cc1c[c]cc(S(C)=O)c1 + [H]", "bond_dissociation_enthalpy_kcal_per_mol": 112.9}
{"substituent": "carboxy", "molecule": "CS(=O)c1cccc(C(=O)O)c1", "product": "CS(=O)c1c[c]cc(C(=O)O)c1 + [H]", "bond_dissociation_enthalpy_kcal_per_mol": 113.1}
{"substituent": "carbamoyl", "molecule": "CS(=O)c1cccc(C(N)=O)c1", "product": "CS(=O)c1c[c]cc(C(N)=O)c1 + [H]", "bond_dissociation_enthalpy_kcal_per_mol": 113.1}

{"substituent": "methyl", "molecule": "CCNC(=O)NCCl", "product": "CCNC(=O)[N]CCl + [H]", "bond_dissociation_enthalpy_kcal_per_mol": 104.4}
{"substituent": "tert-butyl", "molecule": "CC(C)(C)CNC(=O)NCCl", "product": "CC(C)(C)CNC(=O)[N]CCl + [H]", "bond_dissociation_enthalpy_kcal_per_mol": 104.5}
{"substituent": "amino", "molecule": "NCNC(=O)NCCl", "product": "NCNC(=O)[N]CCl + [H]", "bond_dissociation_enthalpy_kcal_per_mol": 104.6}
{"substituent": "phenyl", "molecule": "O=C(NCCl)NCc1ccccc1", "product": "O=C([N]CCl)NCc1ccccc1 + [H]", "bond_dissociation_enthalpy_kcal_per_mol": 104.8}
{"substituent": "aminomethyl", "molecule": "NCCNC(=O)NCCl", "product": "NCCNC(=O)[N]CCl + [H]", "bond_dissociation_enthalpy_kcal_per_mol": 104.9}
{"substituent": "isopropyl", "molecule": "CC(C)CNC(=O)NCCl", "product": "CC(C)CNC(=O)[N]CCl + [H]", "bond_dissociation_enthalpy_kcal_per_mol": 104.9}
{"substituent": "methylthio", "molecule": "CSCNC(=O)NCCl", "product": "CSCNC(=O)[N]CCl + [H]", "bond_dissociation_enthalpy_kcal_per_mol": 105.0}
{"substituent": "hydroxymethyl", "molecule": "O=C(NCCl)NCCO", "product": "O=C([N]CCl)NCCO + [H]", "bond_dissociation_enthalpy_kcal_per_mol": 105.2}
{"substituent": "ethynyl", "molecule": "C#CCNC(=O)NCCl", "product": "C#CCNC(=O)[N]CCl + [H]", "bond_dissociation_enthalpy_kcal_per_mol": 105.2}
{"substituent": "benzyl", "molecule": "O=C(NCCl)NCCc1ccccc1", "product": "O=C([N]CCl)NCCc1ccccc1 + [H]", "bond_dissociation_enthalpy_kcal_per_mol": 105.8}
{"substituent": "acetyl", "molecule": "CC(=O)CNC(=O)NCCl", "product": "CC(=O)CNC(=O)[N]CCl + [H]", "bond_dissociation_enthalpy_kcal_per_mol": 105.9}
{"substituent": "carboxy", "molecule": "O=C(O)CNC(=O)NCCl", "product": "O=C(O)CNC(=O)[N]CCl + [H]", "bond_dissociation_enthalpy_kcal_per_mol": 105.9}
{"substituent": "cyano", "molecule": "N#CCNC(=O)NCCl", "product": "N#CCNC(=O)[N]CCl + [H]", "bond_dissociation_enthalpy_kcal_per_mol": 106.1}
{"substituent": "formyl", "molecule": "O=CCNC(=O)NCCl", "product": "O=CCNC(=O)[N]CCl + [H]", "bond_dissociation_enthalpy_kcal_per_mol": 106.1}
{"substituent": "carbamoyl", "molecule": "NC(=O)CNC(=O)NCCl", "product": "NC(=O)CNC(=O)[N]CCl + [H]", "bond_dissociation_enthalpy_kcal_per_mol": 106.3}
{"substituent": "acetoxy", "molecule": "CC(=O)OCNC(=O)NCCl", "product": "CC(=O)OCNC(=O)[N]CCl + [H]", "bond_dissociation_enthalpy_kcal_per_mol": 106.5}
{"substituent": "acetamido", "molecule": "CC(=O)NCNC(=O)NCCl", "product": "CC(=O)NCNC(=O)[N]CCl + [H]", "bond_dissociation_enthalpy_kcal_per_mol": 106.5}
{"substituent": "dimethylamino", "molecule": "CN(C)CNC(=O)NCCl", "product": "CN(C)CNC(=O)[N]CCl + [H]", "bond_dissociation_enthalpy_kcal_per_mol": 106.5}
{"substituent": "fluoro", "molecule": "O=C(NCF)NCCl", "product": "O=C([N]CCl)NCF + [H]", "bond_dissociation_enthalpy_kcal_per_mol": 106.6}
{"substituent": "nitro", "molecule": "O=C(NCCl)NC[N+](=O)[O-]", "product": "O=C([N]CCl)NC[N+](=O)[O-] + [H]", "bond_dissociation_enthalpy_kcal_per_mol": 106.6}